# Tautomeric equilibria (computed, isolated molecules, 298.15 K, from a machine-learned potential, ±0.4 kcal/mol)

tautomer A: tautomer B | ΔH (A to B) (kcal/mol) | ΔG (A to B) (kcal/mol)
- COCOCC(=O)OC: COCOC=C(O)OC | 25.0 | 26.1
- COCOCC(N)=O: COCOC=C(N)O | 24.1 | 24.6
- COCOCC(N)=O: COCOCC(=N)O | 12.0 | 12.4
- C#CCCOCC(=O)O: C#CCCOC=C(O)O | 22.8 | 22.9
- C#CCCOCC=O: C#CCCOC=CO | 4.3 | 5.5